Calculated proton affinities (isolated molecules, 298.15 K, from a machine-learned potential, ±0.02 eV):

C[Si](C)(C)NC(N)=O

ion formed: atom; proton affinity (eV)
- C[Si](C)(C)NC(N)=[OH+]: O; 9.390

OCc1nc(Cc2ccccc2)co1

- OCc1[nH+]c(Cc2ccccc2)co1: N; 9.689

C=Cc1cnc(CC)nc1

- C=Cc1cnc(CC)[nH+]c1: N; 9.596

OCCC1SCOC2CCC21

- OCCC1[SH+]COC2CCC21: S; 9.148
- [OH2+]CCC1SCOC2CCC21: O; 8.734
- OCCC1SC[OH+]C2CCC21: O; 8.623

CCNC(S)n1c(OC(N)Br)nnc1C(C)=O

- CC[NH2+]C(S)n1c(OC(N)Br)nnc1C(C)=O: N; 9.849
- CCNC(S)n1c(C(C)=O)n[nH+]c1OC(N)Br: N; 9.710
- CCNC(S)n1c(OC(N)Br)n[nH+]c1C(C)=O: N; 9.530
- CCNC(S)n1c(OC([NH3+])Br)nnc1C(C)=O: N; 9.122